Conformers of O=C(/C=C/c1ccc(C(F)(F)F)cc1)OCCO, calculated (isolated molecules, atoms numbered as in the SMILES, hydrogens last, machine-learned potential, ±0.4 kJ/mol)

conformer	shape	energy above the lowest (kJ/mol)
1	O1-C2-C3-C4 0°; C3-C4-C5-C6 4°; C7-C8-C9-F10 36°; O1-C2-O15-C16 -5°; C2-O15-C16-C17 71°; hydrogen bond O18-H···O1 1.92 Å	0.00
2	O1-C2-C3-C4 -2°; C3-C4-C5-C6 -6°; C7-C8-C9-F10 -3°; O1-C2-O15-C16 1°; C2-O15-C16-C17 88°	3.13
3	O1-C2-C3-C4 176°; C3-C4-C5-C6 -5°; C7-C8-C9-F10 60°; O1-C2-O15-C16 0°; C2-O15-C16-C17 178°	5.04
4	O1-C2-C3-C4 -1°; C3-C4-C5-C6 171°; C7-C8-C9-F10 99°; O1-C2-O15-C16 1°; C2-O15-C16-C17 -83°	9.36